Computed vibrations (gas phase, harmonic)

NC(=O)c1ccnc(-c2ccccc2)n1, C11H9N3O:

Harmonic vibrations (cm^-1): 19, 52, 100, 105, 154, 224, 226, 292, 305, 372, 410, 421, 427, 462, 541, 567, 616, 627, 651, 656, 703, 735, 752, 801, 830, 855, 865, 892, 954, 1000, 1009, 1012, 1016, 1019, 1048, 1091, 1098, 1102, 1112, 1173, 1194, 1205, 1225, 1309, 1340, 1349, 1398, 1422, 1467, 1494, 1535, 1595, 1608, 1621, 1639, 1651, 1772, 3180, 3184, 3194, 3205, 3220, 3222, 3237, 3600, 3747
Zero-point energy: 483.9 kJ/mol
Entropy at 298.15 K (vibrations below 60 cm^-1 counted as 60): 456.1 J/(mol K)
Rotational constants (GHz): 1.422, 0.350, 0.281

NC(=O)c1ccnc(Br)n1, C5H4BrN3O:

Harmonic vibrations (cm^-1): 59, 138, 147, 160, 286, 326, 326, 380, 432, 515, 518, 616, 645, 712, 756, 808, 839, 893, 1004, 1015, 1092, 1103, 1197, 1201, 1226, 1365, 1397, 1468, 1590, 1600, 1625, 1774, 3194, 3240, 3596, 3741
Zero-point energy: 245.1 kJ/mol
Entropy at 298.15 K (vibrations below 60 cm^-1 counted as 60): 397.0 J/(mol K)
Rotational constants (GHz): 2.063, 0.521, 0.416

NC(=O)c1ccnc(Cc2ccccc2)n1, C12H11N3O:

Harmonic vibrations (cm^-1): 14, 22, 45, 70, 153, 163, 174, 244, 284, 300, 373, 386, 410, 432, 470, 500, 512, 582, 615, 628, 631, 662, 709, 739, 758, 787, 813, 856, 858, 894, 914, 934, 961, 987, 1005, 1013, 1016, 1019, 1050, 1085, 1101, 1107, 1162, 1175, 1199, 1201, 1225, 1236, 1294, 1332, 1341, 1363, 1398, 1427, 1480, 1484, 1490, 1532, 1597, 1609, 1631, 1634, 1652, 1772, 3076, 3135, 3174, 3178, 3182, 3188, 3196, 3208, 3236, 3596, 3744
Zero-point energy: 558.8 kJ/mol
Entropy at 298.15 K (vibrations below 60 cm^-1 counted as 60): 483.6 J/(mol K)
Rotational constants (GHz): 0.989, 0.311, 0.269

NC(=O)c1nccc(Cc2ccccc2)n1, C12H11N3O:

Harmonic vibrations (cm^-1): 17, 30, 40, 57, 145, 167, 176, 242, 277, 280, 372, 394, 410, 417, 464, 506, 512, 573, 611, 628, 634, 663, 711, 734, 750, 783, 825, 837, 862, 878, 909, 945, 961, 992, 1006, 1010, 1011, 1018, 1051, 1097, 1100, 1126, 1157, 1174, 1202, 1223, 1228, 1255, 1282, 1320, 1342, 1362, 1373, 1450, 1477, 1485, 1489, 1532, 1597, 1602, 1629, 1633, 1653, 1785, 3062, 3119, 3169, 3180, 3182, 3188, 3197, 3207, 3210, 3605, 3752
Zero-point energy: 558.3 kJ/mol
Entropy at 298.15 K (vibrations below 60 cm^-1 counted as 60): 486.0 J/(mol K)
Rotational constants (GHz): 1.055, 0.302, 0.261

NC(=O)c1nccc([N+](=O)[O-])n1, C5H4N4O3:

Harmonic vibrations (cm^-1): 32, 45, 145, 146, 161, 283, 302, 356, 396, 424, 478, 488, 573, 617, 636, 693, 701, 785, 799, 833, 885, 906, 1010, 1015, 1087, 1111, 1195, 1228, 1265, 1368, 1378, 1436, 1474, 1588, 1608, 1615, 1658, 1792, 3194, 3256, 3602, 3746
Zero-point energy: 277.0 kJ/mol
Entropy at 298.15 K (vibrations below 60 cm^-1 counted as 60): 416.4 J/(mol K)
Rotational constants (GHz): 1.910, 0.656, 0.488